Conformers of CS[C@H]1c2c(ncn2/C=C(\O)C#Cc2conn2)CC[C@@H]1F (calculated, isolated molecules, atoms numbered as in the SMILES, hydrogens last, from a machine-learned potential, ±0.1 kcal/mol)

| conformer | shape | energy above the lowest (kcal/mol) |
| --- | --- | --- |
| 1 | C1-S2-C3-C4 -29°; C7-N8-C9-C10 9°; C9-C10-O11-H29 177° | 0.00 |
| 2 | C1-S2-C3-C4 161°; C7-N8-C9-C10 8°; C9-C10-O11-H29 -179° | 0.36 |
| 3 | C1-S2-C3-C4 -29°; C7-N8-C9-C10 3°; C9-C10-O11-H29 -178° | 0.48 |
| 4 | C1-S2-C3-C4 -43°; C7-N8-C9-C10 1°; C9-C10-O11-H29 178° | 1.28 |
| 5 | C1-S2-C3-C4 -43°; C7-N8-C9-C10 7°; C9-C10-O11-H29 172° | 1.56 |